Bonds broken and formed (computed, gas phase, 298.15 K, bond dissociation enthalpies in kcal/mol, ±0.5 kcal/mol):

N#CC(=O)C=CC(O)CF + C (methane) -> CC(O)CF + C=CC(=O)C#N
Broken: C-C in N#CC(=O)C=CC(O)CF 99.5, C-H in C (methane) 104.7
Formed: C-C in CC(O)CF 87.7, C-H in C=CC(=O)C#N 112.4
ΔH = 204.2 - 200.1 = 4.1 kcal/mol